# Conformers of CNC(=O)c1cccc2ncnnc12, computed (gas phase, atoms numbered as in the SMILES, hydrogens last, ±0.1 kcal/mol)

{"conformer": "1", "shape": "C1-N2-C3-O4 0°; N2-C3-C5-C6 -180°; hydrogen bond N2-H···N13 1.94 Å", "delta_e_kcal_per_mol": 0.00}
{"conformer": "2", "shape": "C1-N2-C3-O4 -179°; N2-C3-C5-C6 119°", "delta_e_kcal_per_mol": 7.60}